Enthalpies of isomers of C14H26O3Si, calculated (gas phase, 298.15 K, from a machine-learned potential, ±0.012 eV)

isomer,enthalpy above the lowest of these (eV)
C=CC(=O)[C@H]1CCOCC[C@@H]1[Si](C)(C)COCC,0.000
C=CC(=O)[C@H]1CCOCC[C@H]1[Si](C)(C)COCC,0.056